Calculated conformers (gas phase, atoms numbered as in the SMILES, hydrogens last, ±0.004 eV)

CC#CCOCCO:

conformer: shape, relative energy (eV)
- 1: C3-C4-O5-C6 66°; C4-O5-C6-C7 174°; O5-C6-C7-O8 -61°; C6-C7-O8-H18 53°, 0.000
- 2: C3-C4-O5-C6 68°; C4-O5-C6-C7 -171°; O5-C6-C7-O8 62°; C6-C7-O8-H18 -50°, 0.006
- 3: C3-C4-O5-C6 -179°; C4-O5-C6-C7 175°; O5-C6-C7-O8 -61°; C6-C7-O8-H18 52°, 0.043
- 4: C3-C4-O5-C6 -89°; C4-O5-C6-C7 67°; O5-C6-C7-O8 56°; C6-C7-O8-H18 -60°, 0.055
- 5: C3-C4-O5-C6 62°; C4-O5-C6-C7 75°; O5-C6-C7-O8 55°; C6-C7-O8-H18 -39°; hydrogen bond O8-H···O5 2.29 Å, 0.060

NC(=O)[C@H]1CC[C@H](c2ccccc2)C1:

- 1: H15-N1-C2-O3 -1°; N1-C2-C4-C5 138°; C6-C7-C8-C9 -58°, 0.000
- 2: H15-N1-C2-O3 8°; N1-C2-C4-C5 89°; C6-C7-C8-C9 -57°, 0.008
- 3: H15-N1-C2-O3 -174°; N1-C2-C4-C5 116°; C6-C7-C8-C9 -62°, 0.016
- 4: H15-N1-C2-O3 179°; N1-C2-C4-C5 140°; C6-C7-C8-C9 -5°, 0.024
- 5: H15-N1-C2-O3 -174°; N1-C2-C4-C5 147°; C6-C7-C8-C9 -109°, 0.035

NC(=O)[C@H]1CC[C@@H](c2ccccc2)C1:

- 1: H15-N1-C2-O3 -177°; N1-C2-C4-C5 92°; C6-C7-C8-C9 62°, 0.000
- 2: H15-N1-C2-O3 -4°; N1-C2-C4-C5 102°; C6-C7-C8-C9 -122°, 0.018
- 3: H15-N1-C2-O3 0°; N1-C2-C4-C5 107°; C6-C7-C8-C9 -90°, 0.036

COC(=O)/C=C/C=C/N:

- 1: C1-O2-C3-O4 0°; O2-C3-C5-C6 -180°; C5-C6-C7-C8 180°; C7-C8-N9-H17 -156°, 0.000
- 2: C1-O2-C3-O4 0°; O2-C3-C5-C6 -1°; C5-C6-C7-C8 180°; C7-C8-N9-H17 18°, 0.032
- 3: C1-O2-C3-O4 0°; O2-C3-C5-C6 179°; C5-C6-C7-C8 -22°; C7-C8-N9-H17 151°, 0.148
- 4: C1-O2-C3-O4 -1°; O2-C3-C5-C6 0°; C5-C6-C7-C8 -23°; C7-C8-N9-H17 151°, 0.176

COC(=O)/C=C/C=C\N:

- 1: C1-O2-C3-O4 0°; O2-C3-C5-C6 -179°; C5-C6-C7-C8 -180°; C7-C8-N9-H17 19°, 0.000
- 2: C1-O2-C3-O4 0°; O2-C3-C5-C6 -1°; C5-C6-C7-C8 179°; C7-C8-N9-H17 -20°, 0.041
- 3: C1-O2-C3-O4 0°; O2-C3-C5-C6 -177°; C5-C6-C7-C8 23°; C7-C8-N9-H17 158°, 0.065
- 4: C1-O2-C3-O4 0°; O2-C3-C5-C6 -3°; C5-C6-C7-C8 -25°; C7-C8-N9-H17 -157°, 0.094

COC(=O)/C=C\C=C/N:

- 1: C1-O2-C3-O4 0°; O2-C3-C5-C6 -180°; C5-C6-C7-C8 179°; C7-C8-N9-H17 -158°, 0.000
- 2: C1-O2-C3-O4 0°; O2-C3-C5-C6 -1°; C5-C6-C7-C8 -180°; C7-C8-N9-H17 -159°, 0.070
- 3: C1-O2-C3-O4 0°; O2-C3-C5-C6 177°; C5-C6-C7-C8 32°; C7-C8-N9-H17 -36°; hydrogen bond N9-H···O4 1.79 Å, 0.081